Reaction thermochemistry (calculated, gas phase, 298.15 K, machine-learned potential, ±3 kJ/mol)

| reaction | type | ΔH (kJ/mol) | ΔG (kJ/mol) | log10 K |
| --- | --- | --- | --- | --- |
| COC(=O)c1coc(C(N)=O)n1 + C → COC(=O)c1coc(C)n1 + NC=O | exchange of groups with methane | 17 | 5 | -0.9 |
| COC(=O)c1coc(C(N)=O)n1 + O → CO + NC(=O)c1nc(C(=O)O)co1 | hydrolysis of the C(=O)-O bond | 22 | 17 | -3.0 |
| COC(=O)c1coc(C=O)n1 + C → COC=O + Cc1coc(C=O)n1 | exchange of groups with methane | 20 | 11 | -1.9 |
| COC(=O)c1coc(C=O)n1 + C#N → COC(=O)c1coc(C(O)C#N)n1 | addition of hydrogen cyanide to the carbonyl group | -48 | -2 | 0.4 |
| COC(=O)c1coc(CN)n1 + ClCl → COC(=O)c1coc(C(N)Cl)n1 + Cl | chlorination of a saturated carbon | -131 | -126 | 22.1 |
| COC(=O)c1coc(CN)n1 + C → COC=O + Cc1coc(CN)n1 | exchange of groups with methane | 25 | 15 | -2.7 |
| COC(=O)c1coc(F)n1 + O[N+](=O)[O-] → COC(=O)c1nc(F)oc1[N+](=O)[O-] + O | nitration of the aromatic ring with nitric acid | -64 | -58 | 10.2 |
| COC(=O)c1coc(F)n1 + ClCl → COC(=O)c1nc(F)oc1Cl + Cl | chlorination of the aromatic ring | -99 | -96 | 16.8 |
| COC(=O)c1coc(N(C)C)n1 + O → CN(C)c1nc(C(=O)O)co1 + CO | hydrolysis of the C(=O)-O bond | 15 | 11 | -1.9 |
| COC(=O)c1coc(N(C)C)n1 + ClCl → COC(=O)c1coc(N(C)CCl)n1 + Cl | chlorination of a saturated carbon | -131 | -127 | 22.3 |
| COC(=O)c1coc(OC(C)=O)n1 + O[N+](=O)[O-] → COC(=O)c1nc(OC(C)=O)oc1[N+](=O)[O-] + O | nitration of the aromatic ring with nitric acid | -68 | -63 | 11.0 |
| COC(=O)c1coc(OC(C)=O)n1 + O → CC(=O)O + COC(=O)c1coc(O)n1 | hydrolysis of the C(=O)-O bond | -28 | -33 | 5.8 |
| COC(=O)c1coc(OC)n1 + ClCl → COc1nc(C(=O)OCCl)co1 + Cl | chlorination of a saturated carbon | -117 | -113 | 19.9 |
| COC(=O)c1coc(OC)n1 + O[N+](=O)[O-] → COC(=O)c1nc(OC)oc1[N+](=O)[O-] + O | nitration of the aromatic ring with nitric acid | -73 | -68 | 12.0 |
| COC(=O)c1coc(S(C)(=O)=O)n1 + ClCl → COC(=O)c1nc(S(C)(=O)=O)oc1Cl + Cl | chlorination of the aromatic ring | -99 | -97 | 16.9 |
| COC(=O)c1coc(S(C)(=O)=O)n1 + ClCl → CS(=O)(=O)c1nc(C(=O)OCCl)co1 + Cl | chlorination of a saturated carbon | -115 | -111 | 19.4 |